## Enthalpies of homolysis of CC#CNC(=O)NC1CCC1 (calculated, gas phase, 298.15 K, from a machine-learned potential, ±0.5 kcal/mol)

| bond | radicals formed | enthalpy of homolysis (kcal/mol) |
| --- | --- | --- |
| C-C | [CH3] + [C]#CNC(=O)NC1CCC1 | 110.9 |
| C-N | [C]#CC + [NH]C(=O)NC1CCC1 | 122.7 |
| C-N | CC#C[NH] + O=[C]NC1CCC1 | 78.2 |
| C-N | CC#CN[C]=O + [NH]C1CCC1 | 99.2 |
| C-N | CC#CNC([NH])=O + [CH]1CCC1 | 97.7 |
| C-H | [CH2]C#CNC(=O)NC1CCC1 + [H] | 89.3 |
| N-H | CC#C[N]C(=O)NC1CCC1 + [H] | 90.0 |
| N-H | CC#CNC(=O)[N]C1CCC1 + [H] | 104.7 |
| C-H | CC#CNC(=O)N[C]1CCC1 + [H] | 95.4 |
| C-H | CC#CNC(=O)NC1[CH]CC1 + [H] | 100.9 |
| C-H | CC#CNC(=O)NC1C[CH]C1 + [H] | 100.8 |